A distorted molecule: calculated positions (Å), relaxed positions (Å), forces (meV/Å, ±9) and work on the way back, half of force times distance (meV); atoms in the order of the SMILES, hydrogens last

**N#Cc1ccc(COC(=O)OC[C@H]2CO2)cc1**

atom,x (Å),y (Å),z (Å),x0 (Å),y0 (Å),z0 (Å),Fx (meV/Å),Fy (meV/Å),Fz (meV/Å),work (meV)
N1,5.508,-1.368,0.473,5.513,-1.353,0.480,916,23,136,3
C2,4.371,-1.479,0.331,4.371,-1.458,0.318,152,187,-37,2
C3,2.987,-1.578,0.145,2.957,-1.593,0.120,-2723,-207,-885,53
C4,2.355,-1.125,-1.051,2.371,-1.122,-1.055,825,2,692,5
C5,0.988,-1.244,-1.246,1.003,-1.256,-1.244,-526,-1377,1501,6
C6,0.173,-1.908,-0.269,0.214,-1.860,-0.266,3150,1237,-301,94
C7,-1.267,-1.993,-0.413,-1.271,-1.981,-0.447,-1775,-682,-1565,26
O8,-1.918,-0.861,0.182,-1.955,-0.881,0.185,-280,-191,983,9
C9,-2.003,0.245,-0.549,-2.025,0.225,-0.557,237,-809,-546,8
O10,-1.651,0.360,-1.683,-1.654,0.342,-1.693,439,-39,-941,4
O11,-2.610,1.172,0.149,-2.620,1.165,0.185,-632,-347,1793,37
C12,-2.546,2.462,-0.350,-2.546,2.484,-0.353,-526,1584,-365,18
C13,-1.307,3.175,0.143,-1.304,3.170,0.144,834,-927,433,4
C14,-0.684,2.841,1.436,-0.691,2.818,1.422,-1005,-1612,-1302,31
O15,-0.110,2.330,0.191,-0.127,2.373,0.179,-895,1008,430,27
C16,0.835,-2.320,0.898,0.808,-2.327,0.906,-2965,-656,534,44
C17,2.153,-2.175,1.116,2.175,-2.197,1.105,2941,241,204,29
H18,2.985,-0.661,-1.795,2.986,-0.652,-1.809,-95,39,-127,1
H19,0.510,-0.914,-2.131,0.539,-0.877,-2.142,-170,432,-720,9
H20,-1.568,-2.002,-1.494,-1.543,-2.014,-1.498,367,-116,898,3
H21,-1.667,-2.920,0.057,-1.654,-2.861,0.063,92,939,-60,28
H22,-2.543,2.401,-1.440,-2.550,2.438,-1.440,-23,292,57,5
H23,-3.453,3.021,0.004,-3.435,3.004,-0.002,763,-629,-339,13
H24,-1.149,4.166,-0.256,-1.162,4.174,-0.243,44,44,-126,-1
H25,-0.103,3.554,1.938,-0.101,3.558,1.946,727,850,565,5
H26,-1.147,2.046,2.029,-1.135,2.033,2.018,183,410,-110,-1
H27,0.216,-2.760,1.705,0.197,-2.793,1.666,421,168,-571,4
H28,2.651,-2.541,2.020,2.638,-2.558,2.012,-475,137,-232,3

Sum of the work: 470 meV. Energy above the relaxed shape: 466 meV